## Reaction enthalpies from bond strengths, computed (isolated molecules, 298.15 K, bond dissociation enthalpies in kcal/mol, from a machine-learned potential, ±0.4 kcal/mol)

CB(C)CCCl + N (ammonia) → NCl + CCB(C)C; broken Cl-C in CB(C)CCCl 81.8, N-H in N (ammonia) 107.2; formed Cl-N in NCl 61.3, C-H in CCB(C)C 97.2; ΔH 189.0 - 158.5 = 30.5 kcal/mol